**Reaction enthalpies from bond strengths (calculated, gas phase, 298.15 K, bond dissociation enthalpies in kJ/mol, machine-learned potential, ±1.8 kJ/mol)**

OC(Cl)CS + CCl (chloromethane) → CS (methanethiol) + OC(Cl)CCl; broken S-C in OC(Cl)CS 321.4, C-Cl in CCl (chloromethane) 349.7; formed S-C in CS (methanethiol) 311.1, C-Cl in OC(Cl)CCl 349.8; ΔH 671.1 - 660.9 = 10.2 kJ/mol